Conformers, calculated (isolated molecules, atoms numbered as in the SMILES, hydrogens last, ±0.004 eV):

CC(=O)OC[C@@H](OC(C)=O)[C@H]1CO1:

conformer	shape	relative energy (eV)
1	C1-C2-O4-C5 -173°; C2-O4-C5-C6 77°; O4-C5-C6-O7 63°; C5-C6-O7-C8 -96°; C6-O7-C8-C9 179°	0.000
2	C1-C2-O4-C5 -173°; C2-O4-C5-C6 90°; O4-C5-C6-O7 -68°; C5-C6-O7-C8 -75°; C6-O7-C8-C9 172°	0.044
3	C1-C2-O4-C5 -178°; C2-O4-C5-C6 81°; O4-C5-C6-O7 67°; C5-C6-O7-C8 -128°; C6-O7-C8-C9 178°	0.053
4	C1-C2-O4-C5 174°; C2-O4-C5-C6 -91°; O4-C5-C6-O7 83°; C5-C6-O7-C8 -91°; C6-O7-C8-C9 173°	0.061
5	C1-C2-O4-C5 179°; C2-O4-C5-C6 -180°; O4-C5-C6-O7 177°; C5-C6-O7-C8 -86°; C6-O7-C8-C9 180°	0.087

CC(=O)OC[C@@H](OC(C)=O)c1ccc(F)cc1:

conformer	shape	relative energy (eV)
1	C1-C2-O4-C5 -178°; C2-O4-C5-C6 95°; O4-C5-C6-O7 -63°; C5-C6-O7-C8 -78°; C6-O7-C8-C9 173°	0.000
2	C1-C2-O4-C5 -180°; C2-O4-C5-C6 81°; O4-C5-C6-O7 64°; C5-C6-O7-C8 -157°; C6-O7-C8-C9 -177°	0.005
3	C1-C2-O4-C5 174°; C2-O4-C5-C6 -91°; O4-C5-C6-O7 79°; C5-C6-O7-C8 -91°; C6-O7-C8-C9 175°	0.010
4	C1-C2-O4-C5 178°; C2-O4-C5-C6 -77°; O4-C5-C6-O7 -172°; C5-C6-O7-C8 -160°; C6-O7-C8-C9 -177°	0.037
5	C1-C2-O4-C5 -173°; C2-O4-C5-C6 107°; O4-C5-C6-O7 -177°; C5-C6-O7-C8 -83°; C6-O7-C8-C9 -178°	0.047

CC(=O)OC[C@@H](OC(C)=O)c1ccccc1:

conformer	shape	relative energy (eV)
1	C1-C2-O4-C5 -172°; C2-O4-C5-C6 77°; O4-C5-C6-O7 62°; C5-C6-O7-C8 -96°; C6-O7-C8-C9 179°	0.000
2	C1-C2-O4-C5 174°; C2-O4-C5-C6 -91°; O4-C5-C6-O7 78°; C5-C6-O7-C8 -91°; C6-O7-C8-C9 176°	0.058
3	C1-C2-O4-C5 180°; C2-O4-C5-C6 -178°; O4-C5-C6-O7 67°; C5-C6-O7-C8 -157°; C6-O7-C8-C9 -179°	0.074
4	C1-C2-O4-C5 174°; C2-O4-C5-C6 -104°; O4-C5-C6-O7 -64°; C5-C6-O7-C8 -80°; C6-O7-C8-C9 -179°	0.086
5	C1-C2-O4-C5 179°; C2-O4-C5-C6 172°; O4-C5-C6-O7 176°; C5-C6-O7-C8 -86°; C6-O7-C8-C9 -180°	0.110

CC(=O)OC[C@@H](S)OC(C)=O:

conformer	shape	relative energy (eV)
1	C1-C2-O4-C5 173°; C2-O4-C5-C6 -79°; O4-C5-C6-S7 180°; C5-C6-S7-H18 55°; C5-C6-O8-C9 98°	0.000
2	C1-C2-O4-C5 -180°; C2-O4-C5-C6 -81°; O4-C5-C6-S7 179°; C5-C6-S7-H18 -164°; C5-C6-O8-C9 165°	0.020
3	C1-C2-O4-C5 179°; C2-O4-C5-C6 178°; O4-C5-C6-S7 173°; C5-C6-S7-H18 -165°; C5-C6-O8-C9 163°	0.029
4	C1-C2-O4-C5 -179°; C2-O4-C5-C6 78°; O4-C5-C6-S7 59°; C5-C6-S7-H18 -168°; C5-C6-O8-C9 164°	0.030
5	C1-C2-O4-C5 180°; C2-O4-C5-C6 -75°; O4-C5-C6-S7 -174°; C5-C6-S7-H18 56°; C5-C6-O8-C9 -62°	0.044